Computed reaction thermochemistry (gas phase, 298.15 K, from a machine-learned potential, ±0.6 kcal/mol)

reaction	type	heat of reaction (kcal/mol)	Gibbs energy of reaction (kcal/mol)	log10 K
C=CC1CC(Cc2ccccc2)CO1 + O (water) → CC(O)C1CC(Cc2ccccc2)CO1	addition of water to the C=C bond	-15.1	-3.4	2.5
C=CC1CC(Cl)CO1 + Br (hydrogen bromide) → ClC1COC(CCBr)C1	addition of hydrogen bromide to the C=C bond	-18.2	-6.8	5.0
C=CC1CC(F)CO1 + Cl (hydrogen chloride) → FC1COC(CCCl)C1	addition of hydrogen chloride to the C=C bond	-16.1	-5.3	3.9
C=CC1CC(S(C)(=O)=O)CO1 + [H][H] (hydrogen) → CCC1CC(S(C)(=O)=O)CO1	hydrogenation of the C=C bond	-31.8	-23.2	17.0